Calculated reaction enthalpies from bond strengths (gas phase, 298.15 K, bond dissociation enthalpies in kJ/mol, ±2 kJ/mol)

NC(=O)C(O)COP(=O)(O)O + Br -> O=P(O)(O)OCBr + NC(=O)CO; broken C-C in NC(=O)C(O)COP(=O)(O)O 339.3, Br-H in Br 364.7; formed C-Br in O=P(O)(O)OCBr 290.9, C-H in NC(=O)CO 355.3; ΔH 704.0 - 646.2 = 57.8 kJ/mol

NC(O)COP(=O)(O)O + Cl -> O=P(O)(O)OCC(O)Cl + N; broken C-N in NC(O)COP(=O)(O)O 367.1, Cl-H in Cl 431.1; formed C-Cl in O=P(O)(O)OCC(O)Cl 334.4, N-H in N 448.6; ΔH 798.2 - 783.0 = 15.2 kJ/mol